# Proton affinities, computed (gas phase, 298.15 K, machine-learned potential, ±2 kJ/mol)

## C=CC(N)C(=O)OCO

ion formed: atom; proton affinity (kJ/mol)
C=CC([NH3+])C(=O)OCO: N; 907
C=CC(N)C(=[OH+])OCO: O; 869

## COCCCCCCN

COCCCCCC[NH3+]: N; 975